**Calculated deprotonation enthalpies of CON1CC([N+](=O)[O-])CC1=O (gas phase, 298.15 K, machine-learned potential, ±0.02 eV)**

ion formed,atom,deprotonation enthalpy (eV)
CON1C[C-]([N+](=O)[O-])CC1=O,C,14.854
CON1CC([N+](=O)[O-])[CH-]C1=O,C,15.069